**Conformers, computed (isolated molecules, atoms numbered as in the SMILES, hydrogens last, ±0.1 kcal/mol)**

CS(=O)(=O)CN

{"conformer": "1", "shape": "C1-S2-C5-N6 180°; S2-C5-N6-H12 -59°", "delta_e_kcal_per_mol": 0.00}
{"conformer": "2", "shape": "C1-S2-C5-N6 70°; S2-C5-N6-H12 50°", "delta_e_kcal_per_mol": 0.48}
{"conformer": "3", "shape": "C1-S2-C5-N6 -63°; S2-C5-N6-H12 -66°", "delta_e_kcal_per_mol": 0.58}
{"conformer": "4", "shape": "C1-S2-C5-N6 -170°; S2-C5-N6-H12 69°", "delta_e_kcal_per_mol": 4.54}

C=C/C=C(/O)C(=O)S

{"conformer": "1", "shape": "C1-C2-C3-C4 -178°; C3-C4-O5-H13 -180°; C3-C4-C6-O7 180°; C4-C6-S8-H14 179°; hydrogen bond O5-H···O7 1.95 Å", "delta_e_kcal_per_mol": 0.00}
{"conformer": "2", "shape": "C1-C2-C3-C4 180°; C3-C4-O5-H13 -2°; C3-C4-C6-O7 -1°; C4-C6-S8-H14 -180°", "delta_e_kcal_per_mol": 1.87}
{"conformer": "3", "shape": "C1-C2-C3-C4 180°; C3-C4-O5-H13 150°; C3-C4-C6-O7 -19°; C4-C6-S8-H14 173°", "delta_e_kcal_per_mol": 2.60}
{"conformer": "4", "shape": "C1-C2-C3-C4 -173°; C3-C4-O5-H13 170°; C3-C4-C6-O7 -158°; C4-C6-S8-H14 11°; hydrogen bond O5-H···O7 2.01 Å", "delta_e_kcal_per_mol": 2.61}
{"conformer": "5", "shape": "C1-C2-C3-C4 -180°; C3-C4-O5-H13 0°; C3-C4-C6-O7 0°; C4-C6-S8-H14 0°", "delta_e_kcal_per_mol": 2.84}

C=C/C=C(\O)C(=O)S

{"conformer": "1", "shape": "C1-C2-C3-C4 180°; C3-C4-O5-H13 180°; C3-C4-C6-O7 -180°; C4-C6-S8-H14 -180°; hydrogen bond O5-H···O7 2.02 Å", "delta_e_kcal_per_mol": 0.00}
{"conformer": "2", "shape": "C1-C2-C3-C4 -1°; C3-C4-O5-H13 180°; C3-C4-C6-O7 -180°; C4-C6-S8-H14 -180°; hydrogen bond O5-H···O7 2.00 Å", "delta_e_kcal_per_mol": 1.93}
{"conformer": "3", "shape": "C1-C2-C3-C4 179°; C3-C4-O5-H13 -177°; C3-C4-C6-O7 174°; C4-C6-S8-H14 -6°; hydrogen bond O5-H···O7 1.97 Å", "delta_e_kcal_per_mol": 2.48}
{"conformer": "4", "shape": "C1-C2-C3-C4 180°; C3-C4-O5-H13 0°; C3-C4-C6-O7 0°; C4-C6-S8-H14 -180°", "delta_e_kcal_per_mol": 5.03}
{"conformer": "5", "shape": "C1-C2-C3-C4 180°; C3-C4-O5-H13 0°; C3-C4-C6-O7 -1°; C4-C6-S8-H14 0°", "delta_e_kcal_per_mol": 5.73}